Conformers, calculated (isolated molecules, atoms numbered as in the SMILES, hydrogens last, from a machine-learned potential, ±0.1 kcal/mol)

N#C[C@H]1CCC=C[C@@H]1c1ccc([N+](=O)[O-])cc1

conformer	shape	ΔE (kcal/mol)
1	C7-C8-C9-C10 -43°; C11-C12-N13-O14 178°	0.00
2	C7-C8-C9-C10 -28°; C11-C12-N13-O14 179°	0.50

FC(F)CC=C=Cc1cccs1

conformer	shape	ΔE (kcal/mol)
1	F1-C2-C4-C5 61°; C2-C4-C5-C6 109°; C6-C7-C8-C9 180°	0.00
2	F1-C2-C4-C5 -179°; C2-C4-C5-C6 -112°; C6-C7-C8-C9 -180°	0.20
3	F1-C2-C4-C5 -179°; C2-C4-C5-C6 -112°; C6-C7-C8-C9 1°	1.15
4	F1-C2-C4-C5 -59°; C2-C4-C5-C6 114°; C6-C7-C8-C9 3°	1.35
5	F1-C2-C4-C5 60°; C2-C4-C5-C6 -121°; C6-C7-C8-C9 -4°	1.85

CCOC(=O)c1cccc(F)c1

conformer	shape	ΔE (kcal/mol)
1	C1-C2-O3-C4 180°; C2-O3-C4-O5 0°; O3-C4-C6-C7 -180°	0.00
2	C1-C2-O3-C4 -178°; C2-O3-C4-O5 -1°; O3-C4-C6-C7 2°	0.06
3	C1-C2-O3-C4 -83°; C2-O3-C4-O5 -1°; O3-C4-C6-C7 178°	0.12
4	C1-C2-O3-C4 -80°; C2-O3-C4-O5 -1°; O3-C4-C6-C7 4°	0.20

C=Cc1cc(N)no1

conformer	shape	ΔE (kcal/mol)
1	C1-C2-C3-C4 179°; C4-C5-N6-H13 40°	0.00
2	C1-C2-C3-C4 -2°; C4-C5-N6-H13 40°	0.80

C=C/C=C(\C(=O)CN)C(C)C

conformer	shape	ΔE (kcal/mol)
1	C1-C2-C3-C4 179°; C3-C4-C5-O6 112°; C4-C5-C7-N8 176°; C5-C7-N8-H18 49°; C3-C4-C9-C10 130°	0.00
2	C1-C2-C3-C4 178°; C3-C4-C5-O6 42°; C4-C5-C7-N8 -173°; C5-C7-N8-H18 -46°; C3-C4-C9-C10 -41°	0.93
3	C1-C2-C3-C4 -176°; C3-C4-C5-O6 -128°; C4-C5-C7-N8 23°; C5-C7-N8-H18 -62°; C3-C4-C9-C10 -117°	1.46
4	C1-C2-C3-C4 -179°; C3-C4-C5-O6 -41°; C4-C5-C7-N8 167°; C5-C7-N8-H18 146°; C3-C4-C9-C10 40°	1.47
5	C1-C2-C3-C4 -178°; C3-C4-C5-O6 -55°; C4-C5-C7-N8 -56°; C5-C7-N8-H18 58°; C3-C4-C9-C10 -99°	2.81

CSc1ccc(-c2ccc([N+](=O)[O-])cc2)o1

conformer	shape	ΔE (kcal/mol)
1	C1-S2-C3-C4 -115°; C5-C6-C7-C8 5°; C9-C10-N11-O12 180°	0.00
2	C1-S2-C3-C4 0°; C5-C6-C7-C8 3°; C9-C10-N11-O12 -180°	0.67